## Reaction enthalpies from bond strengths, computed (isolated molecules, 298.15 K, bond dissociation enthalpies in kJ/mol, ±2 kJ/mol)

[C-]#[N+]CC(C)(C)C + OO → CO + [C-]#[N+]CC(C)(C)O; broken C-C in [C-]#[N+]CC(C)(C)C 373, O-O in OO 210; formed C-O in CO 384, C-O in [C-]#[N+]CC(C)(C)O 409; ΔH 583 - 793 = -210 kJ/mol

CC(C#N)CCN + S → NCCS + CCC#N; broken C-C in CC(C#N)CCN 346, S-H in S 380; formed C-S in NCCS 317, C-H in CCC#N 387; ΔH 726 - 704 = 22 kJ/mol

C=CCOC=CC(C)=O + Br → CC(=O)C=CBr + C=CCO; broken C-O in C=CCOC=CC(C)=O 430, Br-H in Br 365; formed C-Br in CC(=O)C=CBr 331, O-H in C=CCO 442; ΔH 795 - 773 = 22 kJ/mol

CCc1ccc(O)cc1 + C → CCC + Oc1ccccc1; broken C-C in CCc1ccc(O)cc1 430, C-H in C 438; formed C-C in CCC 372, C-H in Oc1ccccc1 476; ΔH 868 - 848 = 20 kJ/mol